Vibrations (computed, isolated molecules, harmonic)

C=C(C)C[C@H](Cl)c1ccncc1, C10H12ClN:

Harmonic vibrations (cm^-1): 25, 46, 57, 114, 152, 175, 194, 238, 303, 368, 382, 401, 454, 518, 559, 573, 674, 710, 748, 777, 812, 838, 858, 882, 924, 965, 979, 995, 1003, 1008, 1030, 1069, 1072, 1090, 1107, 1190, 1228, 1239, 1248, 1273, 1310, 1347, 1349, 1386, 1417, 1446, 1453, 1482, 1493, 1502, 1532, 1614, 1648, 1706, 3028, 3044, 3085, 3097, 3114, 3130, 3144, 3171, 3176, 3189, 3199, 3233
Zero-point energy: 518 kJ/mol
Entropy at 298.15 K (vibrations below 60 cm^-1 counted as 60): 453.9 J/(mol K)
Rotational constants (GHz): 0.928, 0.692, 0.495

C=C(C)C[C@H](F)Cl, C5H8ClF:

Harmonic vibrations (cm^-1): 42, 92, 162, 191, 265, 350, 406, 425, 470, 533, 713, 801, 858, 898, 924, 995, 1002, 1073, 1080, 1129, 1220, 1281, 1314, 1361, 1395, 1419, 1453, 1475, 1491, 1506, 1702, 3037, 3058, 3106, 3113, 3128, 3135, 3142, 3232
Zero-point energy: 317 kJ/mol
Entropy at 298.15 K (vibrations below 60 cm^-1 counted as 60): 373.1 J/(mol K)
Rotational constants (GHz): 4.312, 1.152, 1.000

C=C(C)C[C@H](S)Cl, C5H9ClS:

Harmonic vibrations (cm^-1): 58, 76, 139, 198, 237, 268, 292, 354, 395, 447, 506, 670, 727, 767, 848, 888, 924, 978, 995, 1034, 1071, 1100, 1196, 1244, 1294, 1328, 1354, 1417, 1453, 1478, 1494, 1503, 1707, 2706, 3029, 3042, 3090, 3100, 3126, 3131, 3146, 3235
Zero-point energy: 335 kJ/mol
Entropy at 298.15 K (vibrations below 60 cm^-1 counted as 60): 392.0 J/(mol K)
Rotational constants (GHz): 2.654, 1.065, 0.919

C=C[C@H](Cl)CC(=C)C, C7H11Cl:

Harmonic vibrations (cm^-1): 48, 82, 89, 155, 197, 250, 295, 304, 396, 412, 467, 531, 642, 712, 804, 850, 873, 919, 944, 965, 998, 1011, 1027, 1066, 1093, 1149, 1219, 1263, 1302, 1318, 1342, 1355, 1416, 1452, 1463, 1482, 1494, 1502, 1692, 1706, 3028, 3040, 3087, 3093, 3111, 3129, 3144, 3145, 3166, 3233, 3241
Zero-point energy: 423 kJ/mol
Entropy at 298.15 K (vibrations below 60 cm^-1 counted as 60): 404.8 J/(mol K)
Rotational constants (GHz): 2.307, 1.057, 0.884

C=C[C@H](Cl)CC(C)=O, C6H9ClO:

Harmonic vibrations (cm^-1): 42, 76, 86, 139, 160, 256, 292, 313, 354, 461, 489, 587, 658, 782, 824, 862, 930, 954, 976, 1012, 1037, 1107, 1159, 1184, 1233, 1252, 1316, 1331, 1380, 1402, 1460, 1467, 1473, 1486, 1693, 1776, 3040, 3044, 3089, 3112, 3134, 3150, 3163, 3165, 3247
Zero-point energy: 360 kJ/mol
Entropy at 298.15 K (vibrations below 60 cm^-1 counted as 60): 405.5 J/(mol K)
Rotational constants (GHz): 2.387, 1.066, 0.835